**Bond dissociation enthalpies (calculated, isolated molecules, 298.15 K, ±3 kJ/mol)**

**C[Si](C)(C)c1c(CO)cnn1B(O)O**

{"bond": "B-O", "radicals_formed": "C[Si](C)(C)c1c(CO)cnn1[B]O + [OH] (hydroxyl radical)", "bond_dissociation_enthalpy_kj_per_mol": 627.2}
{"bond": "B-N", "radicals_formed": "C[Si](C)(C)C1=C(CO)C=N[N]1 + O[B]O", "bond_dissociation_enthalpy_kj_per_mol": 544.6}
{"bond": "O-H", "radicals_formed": "C[Si](C)(C)c1c(CO)cnn1B([O])O + [H] (hydrogen atom)", "bond_dissociation_enthalpy_kj_per_mol": 504.3}
{"bond": "C-H", "radicals_formed": "C[Si](C)(C)c1c(CO)[c]nn1B(O)O + [H] (hydrogen atom)", "bond_dissociation_enthalpy_kj_per_mol": 488.8}
{"bond": "C-Si", "radicals_formed": "C[Si](C)C + OCc1[c]n(B(O)O)nc1", "bond_dissociation_enthalpy_kj_per_mol": 463.8}
{"bond": "O-H", "radicals_formed": "C[Si](C)(C)c1c(C[O])cnn1B(O)O + [H] (hydrogen atom)", "bond_dissociation_enthalpy_kj_per_mol": 443.2}
{"bond": "C-C", "radicals_formed": "C[Si](C)(C)c1[c]cnn1B(O)O + [CH2]O", "bond_dissociation_enthalpy_kj_per_mol": 432.2}
{"bond": "C-H", "radicals_formed": "[CH2][Si](C)(C)c1c(CO)cnn1B(O)O + [H] (hydrogen atom)", "bond_dissociation_enthalpy_kj_per_mol": 422.3}
{"bond": "C-Si", "radicals_formed": "[CH3] (methyl radical) + C[Si](C)c1c(CO)cnn1B(O)O", "bond_dissociation_enthalpy_kj_per_mol": 383.2}
{"bond": "C-H", "radicals_formed": "C[Si](C)(C)c1c([CH]O)cnn1B(O)O + [H] (hydrogen atom)", "bond_dissociation_enthalpy_kj_per_mol": 356.4}
{"bond": "C-O", "radicals_formed": "[CH2]c1cnn(B(O)O)c1[Si](C)(C)C + [OH] (hydroxyl radical)", "bond_dissociation_enthalpy_kj_per_mol": 343.1}

**C[Si](C)(C)c1cc(B(O)O)c2nccc(C(F)F)c2c1**

{"bond": "B-O", "radicals_formed": "C[Si](C)(C)c1cc([B]O)c2nccc(C(F)F)c2c1 + [OH] (hydroxyl radical)", "bond_dissociation_enthalpy_kj_per_mol": 630.4}
{"bond": "C-B", "radicals_formed": "C[Si](C)(C)c1c[c]c2nccc(C(F)F)c2c1 + O[B]O", "bond_dissociation_enthalpy_kj_per_mol": 525.7}
{"bond": "O-H", "radicals_formed": "C[Si](C)(C)c1cc(B([O])O)c2nccc(C(F)F)c2c1 + [H] (hydrogen atom)", "bond_dissociation_enthalpy_kj_per_mol": 492.0}
{"bond": "C-H", "radicals_formed": "C[Si](C)(C)c1cc(B(O)O)c2nc[c]c(C(F)F)c2c1 + [H] (hydrogen atom)", "bond_dissociation_enthalpy_kj_per_mol": 481.9}
{"bond": "C-H", "radicals_formed": "C[Si](C)(C)c1[c]c(B(O)O)c2nccc(C(F)F)c2c1 + [H] (hydrogen atom)", "bond_dissociation_enthalpy_kj_per_mol": 464.8}
{"bond": "C-H", "radicals_formed": "C[Si](C)(C)c1[c]c2c(C(F)F)ccnc2c(B(O)O)c1 + [H] (hydrogen atom)", "bond_dissociation_enthalpy_kj_per_mol": 459.8}
{"bond": "C-H", "radicals_formed": "C[Si](C)(C)c1cc(B(O)O)c2n[c]cc(C(F)F)c2c1 + [H] (hydrogen atom)", "bond_dissociation_enthalpy_kj_per_mol": 449.6}
{"bond": "C-F", "radicals_formed": "C[Si](C)(C)c1cc(B(O)O)c2nccc([CH]F)c2c1 + [F] (fluorine atom)", "bond_dissociation_enthalpy_kj_per_mol": 442.6}
{"bond": "C-Si", "radicals_formed": "C[Si](C)C + OB(O)c1c[c]cc2c(C(F)F)ccnc12", "bond_dissociation_enthalpy_kj_per_mol": 435.4}
{"bond": "C-C", "radicals_formed": "C[Si](C)(C)c1cc(B(O)O)c2ncc[c]c2c1 + F[CH]F", "bond_dissociation_enthalpy_kj_per_mol": 434.0}
{"bond": "C-H", "radicals_formed": "[CH2][Si](C)(C)c1cc(B(O)O)c2nccc(C(F)F)c2c1 + [H] (hydrogen atom)", "bond_dissociation_enthalpy_kj_per_mol": 424.6}
{"bond": "C-H", "radicals_formed": "C[Si](C)(C)c1cc(B(O)O)c2nccc([C](F)F)c2c1 + [H] (hydrogen atom)", "bond_dissociation_enthalpy_kj_per_mol": 386.6}
{"bond": "C-Si", "radicals_formed": "[CH3] (methyl radical) + C[Si](C)c1cc(B(O)O)c2nccc(C(F)F)c2c1", "bond_dissociation_enthalpy_kj_per_mol": 383.2}